# Reaction energies, computed (isolated molecules, 298.15 K, ±3 kJ/mol)

reaction	type	heat of reaction (kJ/mol)
C=CCOC(=O)CC#N + methane, C → C=CCOC(C)=O + acetonitrile, CC#N	exchange of groups with methane	-13.5
C=CCOC(=O)CC#N + water, O → N#CCC(=O)OCCCO	addition of water to the C=C bond	-51.2
C=CCOC(=O)CC#N + hydrogen chloride, Cl → N#CCC(=O)OCCCCl	addition of hydrogen chloride to the C=C bond	-70.7
C=CCOC(=O)CC#N + water, O → C=CCOC(=O)CC(N)=O	addition of water to the C≡N bond	-91.5
C=CCOC(=O)CC#N + hydrogen, [H][H] → CCCOC(=O)CC#N	hydrogenation of the C=C bond	-135.3
C=CCOC(=O)CC#N + methane, C → hydrogen cyanide, C#N + C=CCOC(=O)CC	exchange of groups with methane	19.9
C=CCOC(=O)CC#N + chlorine, ClCl → C=CCOC(=O)C(Cl)C#N + hydrogen chloride, Cl	chlorination of a saturated carbon	-82.2
C=CCOC(=O)CC#N + water, O → CC(O)COC(=O)CC#N	addition of water to the C=C bond	-60.3
C=CCOC(=O)CCC + water, O → allyl alcohol, C=CCO + CCCC(=O)O	hydrolysis of the C(=O)-O bond	15.3
C=CCOC(=O)CCC + hydrogen, [H][H] → CCCOC(=O)CCC	hydrogenation of the C=C bond	-132.8
C=CCOC(=O)CCC + methane, C → C=CCOC=O + butane, CCCC	exchange of groups with methane	41.8
C=CCOC(=O)CCC + hydrogen bromide, Br → CCCC(=O)OCC(C)Br	addition of hydrogen bromide to the C=C bond	-84.3
C=CCOC(=O)CCC + bromine, BrBr → CCCC(=O)OCC(Br)CBr	addition of bromine to the C=C bond	-124.0
C=CCOC(=O)CCC + chlorine, ClCl → C=CCOC(=O)C(Cl)CC + hydrogen chloride, Cl	chlorination of a saturated carbon	-111.7
C=CCOC(=O)CCC + hydrogen chloride, Cl → CCCC(=O)OCC(C)Cl	addition of hydrogen chloride to the C=C bond	-76.0
C=CCOC(=O)CCC + 1,3-butadiene, C=CC=C → CCCC(=O)OCC1CC=CCC1	Diels-Alder reaction with 1,3-butadiene	-172.4
C=CCOC(=O)CCN + hydrogen bromide, Br → CC(Br)COC(=O)CCN	addition of hydrogen bromide to the C=C bond	-81.1
C=CCOC(=O)CCN + bromine, BrBr → NCCC(=O)OCC(Br)CBr	addition of bromine to the C=C bond	-122.3
C=CCOC(=O)CCN + 1,3-butadiene, C=CC=C → NCCC(=O)OCC1CC=CCC1	Diels-Alder reaction with 1,3-butadiene	-171.2
C=CCOC(=O)CCN + water, O → NCCC(=O)OCCCO	addition of water to the C=C bond	-42.9
C=CCOC(=O)CCN + chlorine, ClCl → C=CCOC(=O)C(Cl)CN + hydrogen chloride, Cl	chlorination of a saturated carbon	-111.1
C=CCOC(=O)CCN + methane, C → ethylene, C=C + CCOC(=O)CCN	exchange of groups with methane	13.7
C=CCOC(=O)CCN + methane, C → C=CCOC(C)=O + ethylamine, CCN	exchange of groups with methane	16.2
C=CCOC(=O)CCN + hydrogen chloride, Cl → NCCC(=O)OCCCCl	addition of hydrogen chloride to the C=C bond	-68.6
C=CCOC(=O)CCO + chlorine, ClCl → C=CCOC(=O)C(Cl)CO + hydrogen chloride, Cl	chlorination of a saturated carbon	-102.4
C=CCOC(=O)CCO + methane, C → C=CCOC=O + 1-propanol, CCCO	exchange of groups with methane	50.0
C=CCOC(=O)CCO + hydrogen bromide, Br → CC(Br)COC(=O)CCO	addition of hydrogen bromide to the C=C bond	-83.3
C=CCOC(=O)CCO + 1,3-butadiene, C=CC=C → O=C(CCO)OCC1CC=CCC1	Diels-Alder reaction with 1,3-butadiene	-171.9
C=CCOC(=O)CCO + water, O → O=C(CCO)OCCCO	addition of water to the C=C bond	-40.8
C=CCOC(=O)CCO + hydrogen bromide, Br → O=C(CCO)OCCCBr	addition of hydrogen bromide to the C=C bond	-74.1
C=CCOC(=O)CCO → C=CCOC(=O)CC=O + hydrogen, [H][H]	loss of hydrogen from the alcohol	88.8
C=CCOC(=O)CCO + hydrogen chloride, Cl → O=C(CCO)OCCCCl	addition of hydrogen chloride to the C=C bond	-68.0
C=CCOC(=O)CF + water, O → CC(O)COC(=O)CF	addition of water to the C=C bond	-60.5
C=CCOC(=O)CF + 1,3-butadiene, C=CC=C → O=C(CF)OCC1CC=CCC1	Diels-Alder reaction with 1,3-butadiene	-172.1
C=CCOC(=O)CF + chlorine, ClCl → C=CCOC(=O)C(F)Cl + hydrogen chloride, Cl	chlorination of a saturated carbon	-112.8
C=CCOC(=O)CF + hydrogen bromide, Br → O=C(CF)OCCCBr	addition of hydrogen bromide to the C=C bond	-77.5
C=CCOC(=O)CF + bromine, BrBr → O=C(CF)OCC(Br)CBr	addition of bromine to the C=C bond	-121.8
C=CCOC(=O)CF + hydrogen chloride, Cl → CC(Cl)COC(=O)CF	addition of hydrogen chloride to the C=C bond	-75.1
C=CCOC(=O)CF + hydrogen bromide, Br → CC(Br)COC(=O)CF	addition of hydrogen bromide to the C=C bond	-82.4
C=CCOC(=O)CF + methane, C → C=CCOC(C)=O + fluoromethane, CF	exchange of groups with methane	0.8
C=CCOC(=O)COC + methane, C → C=CCOC(C)=O + dimethyl ether, COC	exchange of groups with methane	8.0
C=CCOC(=O)COC + chlorine, ClCl → C=CC(Cl)OC(=O)COC + hydrogen chloride, Cl	chlorination of a saturated carbon	-123.6
C=CCOC(=O)COC + hydrogen chloride, Cl → COCC(=O)OCC(C)Cl	addition of hydrogen chloride to the C=C bond	-75.3
C=CCOC(=O)COC + water, O → COCC(=O)OCCCO	addition of water to the C=C bond	-39.6
C=CCOC(=O)COC + hydrogen bromide, Br → COCC(=O)OCCCBr	addition of hydrogen bromide to the C=C bond	-76.8
C=CCOC(=O)COC + water, O → COCC(=O)OCC(C)O	addition of water to the C=C bond	-58.6
C=CCOC(=O)COC + hydrogen bromide, Br → COCC(=O)OCC(C)Br	addition of hydrogen bromide to the C=C bond	-83.0
C=CCOC(=O)COC + 1,3-butadiene, C=CC=C → COCC(=O)OCC1CC=CCC1	Diels-Alder reaction with 1,3-butadiene	-171.9
C#CC(C=C)OC=N + hydrogen chloride, Cl → C#CC(OC=N)C(C)Cl	addition of hydrogen chloride to the C=C bond	-74.8
C#CC(C=C)OC=N + hydrogen, [H][H] → C#CC(C=C)OCN	hydrogenation of the C=N bond	-67.2
C#CC(C=C)OC=N + water, O → C#CC(OC=N)C(C)O	addition of water to the C=C bond	-59.6
C#CC(C=C)OC=N + methane, C → propyne, C#CC + C=CCOC=N	exchange of groups with methane	0.9
C#CC(C=C)OC=N + hydrogen chloride, Cl → C#CC(CCCl)OC=N	addition of hydrogen chloride to the C=C bond	-70.5
C#CC(C=C)OC=N + methane, C → acetylene, C#C + C=CC(C)OC=N	exchange of groups with methane	8.0
C#CC(C=C)OC=N + chlorine, ClCl → C#CC(Cl)(C=C)OC=N + hydrogen chloride, Cl	chlorination of a saturated carbon	-102.2
C#CC(C=C)OC=N + 1,3-butadiene, C=CC=C → C#CC(OC=N)C1CC=CCC1	Diels-Alder reaction with 1,3-butadiene	-175.6
C#CCC(C=C)OC=N + water, O → C#CCC(OC=N)C(C)O	addition of water to the C=C bond	-54.9
C#CCC(C=C)OC=N + hydrogen, [H][H] → C#CCC(CC)OC=N	hydrogenation of the C=C bond	-134.6
C#CCC(C=C)OC=N + hydrogen bromide, Br → C#CCC(OC=N)C(C)Br	addition of hydrogen bromide to the C=C bond	-83.4
C#CCC(C=C)OC=N + hydrogen chloride, Cl → C#CCC(OC=N)C(C)Cl	addition of hydrogen chloride to the C=C bond	-75.4
C#CCC(C=C)OC=N + hydrogen, [H][H] → C=CCC(C=C)OC=N	hydrogenation of the C#C bond to C=C	-167.4
C#CCC(C=C)OC=N + chlorine, ClCl → C#CCC(Cl)(C=C)OC=N + hydrogen chloride, Cl	chlorination of a saturated carbon	-113.0
C#CCC(C=C)OC=N + hydrogen bromide, Br → C#CCC(CCBr)OC=N	addition of hydrogen bromide to the C=C bond	-79.1
C#CCC(C=C)OC=N + hydrogen chloride, Cl → C#CCC(CCCl)OC=N	addition of hydrogen chloride to the C=C bond	-69.4
C=CC(Br)OC=N + methane, C → ethylene, C=C + CC(Br)OC=N	exchange of groups with methane	18.4
C=CC(Br)OC=N + hydrogen, [H][H] → C=CC(Br)OCN	hydrogenation of the C=N bond	-80.1
C=CC(Br)OC=N + bromine, BrBr → N=COC(Br)C(Br)CBr	addition of bromine to the C=C bond	-110.5
C=CC(Br)OC=N + hydrogen chloride, Cl → C=CC(Cl)OC=N + hydrogen bromide, Br	exchange of bromine for chlorine	7.1
C=CC(Br)OC=N + chlorine, ClCl → C=CC(Cl)(Br)OC=N + hydrogen chloride, Cl	chlorination of a saturated carbon	-99.3
C=CC(Br)OC=N + methane, C → propene, C=CC + N=COCBr	exchange of groups with methane	28.4
C=CC(Br)OC=N + hydrogen chloride, Cl → CC(Cl)C(Br)OC=N	addition of hydrogen chloride to the C=C bond	-73.8
C=CC(Br)OC=N + hydrogen, [H][H] → CCC(Br)OC=N	hydrogenation of the C=C bond	-135.8
C=CC(C#N)OC=N + hydrogen, [H][H] → CCC(C#N)OC=N	hydrogenation of the C=C bond	-137.5
C=CC(C#N)OC=N + hydrogen bromide, Br → CC(Br)C(C#N)OC=N	addition of hydrogen bromide to the C=C bond	-79.1
C=CC(C#N)OC=N + water, O → C=CC(OC=N)C(N)=O	addition of water to the C≡N bond	-89.3
C=CC(C#N)OC=N + 1,3-butadiene, C=CC=C → N#CC(OC=N)C1CC=CCC1	Diels-Alder reaction with 1,3-butadiene	-177.2
C=CC(C#N)OC=N + hydrogen chloride, Cl → CC(Cl)C(C#N)OC=N	addition of hydrogen chloride to the C=C bond	-71.1
C=CC(C#N)OC=N + water, O → CC(O)C(C#N)OC=N	addition of water to the C=C bond	-59.7
C=CC(C#N)OC=N + methane, C → propene, C=CC + N#CCOC=N	exchange of groups with methane	16.6
C=CC(C#N)OC=N + bromine, BrBr → N#CC(OC=N)C(Br)CBr	addition of bromine to the C=C bond	-115.1
C=CC(C)OC=N + hydrogen, [H][H] → C=CC(C)OCN	hydrogenation of the C=N bond	-63.9
C=CC(C)OC=N + water, O → CC(CCO)OC=N	addition of water to the C=C bond	-57.4
C=CC(C)OC=N + chlorine, ClCl → C=CC(C)(Cl)OC=N + hydrogen chloride, Cl	chlorination of a saturated carbon	-120.5
C=CC(C)OC=N + hydrogen chloride, Cl → CC(CCCl)OC=N	addition of hydrogen chloride to the C=C bond	-69.5
C=CC(C)OC=N + water, O → CC(O)C(C)OC=N	addition of water to the C=C bond	-61.5
C=CC(C)OC=N + hydrogen bromide, Br → CC(Br)C(C)OC=N	addition of hydrogen bromide to the C=C bond	-83.1
C=CC(C)OC=N + chlorine, ClCl → C=CC(CCl)OC=N + hydrogen chloride, Cl	chlorination of a saturated carbon	-113.3
C=CC(C)OC=N + hydrogen chloride, Cl → CC(Cl)C(C)OC=N	addition of hydrogen chloride to the C=C bond	-75.1
C=CC(C=C)OC=N + methane, C → propene, C=CC + C=CCOC=N	exchange of groups with methane	16.1
C=CC(C=C)OC=N + chlorine, ClCl → C=CC(Cl)(C=C)OC=N + hydrogen chloride, Cl	chlorination of a saturated carbon	-114.8
C=CC(C=C)OC=N + hydrogen bromide, Br → C=CC(CCBr)OC=N	addition of hydrogen bromide to the C=C bond	-76.8
C=CC(C=C)OC=N + 1,3-butadiene, C=CC=C → C=CC(OC=N)C1CC=CCC1	Diels-Alder reaction with 1,3-butadiene	-173.0
C=CC(C=C)OC=N + water, O → C=CC(CCO)OC=N	addition of water to the C=C bond	-58.1
C=CC(C=C)OC=N + bromine, BrBr → C=CC(OC=N)C(Br)CBr	addition of bromine to the C=C bond	-121.4
C=CC(C=C)OC=N + hydrogen, [H][H] → C=CC(C=C)OCN	hydrogenation of the C=N bond	-63.3
C=CC(C=C)OC=N + hydrogen chloride, Cl → C=CC(OC=N)C(C)Cl	addition of hydrogen chloride to the C=C bond	-76.7